Deprotonation enthalpies of CC(=O)CC(=O)Nc1cccc(N)c1, computed (isolated molecules, 298.15 K, ±0.6 kcal/mol)

| ion formed | atom | deprotonation enthalpy (kcal/mol) |
| --- | --- | --- |
| CC(=O)[CH-]C(=O)Nc1cccc(N)c1 | C | 333.6 |
| CC(=O)CC(=O)[N-]c1cccc(N)c1 | N | 343.6 |
| [CH2-]C(=O)CC(=O)Nc1cccc(N)c1 | C | 346.9 |
| CC(=O)CC(=O)Nc1cccc([NH-])c1 | N | 358.1 |